## Geometry (calculated, gas phase, Å, at the energy minimum)

22
C7H10F2O3
F 0.9938 3.2762 0.4996
H -2.8343 -1.6011 -1.9444
C 1.4593 -0.9321 0.1829
O -0.5259 -0.4656 -2.1436
C 1.1869 0.4590 0.6781
O -1.0735 0.4919 -0.1789
H -3.3284 -0.5007 -0.6237
H -0.6385 2.5155 1.3578
C -0.1542 2.5589 0.3825
H 0.8226 0.4003 1.7061
C 1.8197 -2.0007 1.1099
C 0.1692 1.1934 -0.1794
O 0.5018 -1.9292 0.5580
F -0.9655 3.2300 -0.4664
H -2.3301 -1.9112 -0.2703
H 1.7841 -1.0169 -0.8478
C -2.5385 -1.1388 -1.0096
H 1.8800 -1.7805 2.1686
H 2.1152 1.0322 0.6781
C -1.2810 -0.3585 -1.2153
H 0.5226 1.3119 -1.2033
H 2.4147 -2.8341 0.7612
SMILES: CC(=O)O[C@H](C[C@H]1CO1)C(F)F